Electron affinities of radicals, calculated (isolated molecules, 298.15 K, machine-learned potential, ±2 kJ/mol):

| radical | anion | electron affinity (kJ/mol) |
| --- | --- | --- |
| N#Cc1ccc(CC([O])O)cc1 | N#Cc1ccc(CC([O-])O)cc1 | 294 |